# Computed heats of reaction (isolated molecules, 298.15 K, ±0.6 kcal/mol)

reaction	heat of reaction (kcal/mol)
CSCC#CCO -> CSCC#CC=O + [H][H]	18.3
CSCC#CCO + OO -> CS(=O)CC#CCO + O	-52.7
CSCC#CC[N+](=O)[O-] + OO -> CS(=O)CC#CC[N+](=O)[O-] + O	-52.7
CSCC#CC[N+](=O)[O-] + ClCl -> O=[N+]([O-])CC#CCSCCl + Cl	-27.9
FCC#CCBr + ClCl -> FC(Cl)C#CCBr + Cl	-27.5
FCC#CCBr + N -> NCC#CCF + Br	2.8
FCC#CCS + ClCl -> FCC#CC(S)Cl + Cl	-24.3
FCC#CCS + C -> C#CCF + CCS	4.6
N#CCC#CCC#N + ClCl -> N#CCC#CC(Cl)C#N + Cl	-19.8
N#CCC#CCC#N + [H][H] -> N#CCC=CCC#N	-47.1
N#CCC#CCC(=O)O + C -> CC#CCC(=O)O + CC#N	-3.3
N#CCC#CCC(=O)O + C -> C#CCC(=O)O + CCC#N	2.0
N#CCC#CCCN + ClCl -> N#CC(Cl)C#CCCN + Cl	-20.8
N#CCC#CCCN + C -> CC#CCCN + CC#N	-2.8
N#CCC#CCCO + C -> CCC#CCC#N + CO	6.3
N#CCC#CCCO + ClCl -> N#CCC#CC(Cl)CO + Cl	-26.9
N#CCC#CCCl + ClCl -> N#CCC#CC(Cl)Cl + Cl	-23.2
N#CCC#CCCl + O -> NC(=O)CC#CCCl	-22.7
N#CCC#CCS + C -> C#N + CCC#CCS	5.1
N#CCC#CCS + O -> NC(=O)CC#CCS	-22.6
N#CCC#CC[N+](=O)[O-] + C -> CC#CC[N+](=O)[O-] + CC#N	-4.9
N#CCC#CC[N+](=O)[O-] + [H][H] -> N#CCC=CC[N+](=O)[O-]	-46.6
NC(=O)CC#CCBr + N -> NCC#CCC(N)=O + Br	4.0
NC(=O)CC#CCBr + ClCl -> NC(=O)C(Cl)C#CCBr + Cl	-22.1